## Calculated electron affinities of radicals (isolated molecules, 298.15 K, ±0.02 eV)

radical: anion | electron affinity (eV)
[O]Cc1cccc(S)n1: [O-]Cc1cccc(S)n1 | 2.313
OCc1cccc([S])n1: OCc1cccc([S-])n1 | 2.846